Distorted molecules, calculated positions (Å) and forces (kJ/mol/Å, ±0.9). Atoms in the order of the SMILES, hydrogens last

O=C1C[C@H](S)C(=O)O1:

Energy above the relaxed shape: 61.4 kJ/mol

atom	x (Å)	y (Å)	z (Å)	Fx (kJ/mol/Å)	Fy (kJ/mol/Å)	Fz (kJ/mol/Å)
O1	1.341	-0.190	-2.439	-223.7	67.2	535.2
C2	0.846	0.019	-1.250	368.0	-88.8	-878.7
C3	0.491	-1.006	-0.304	-55.6	-58.5	140.5
C4	-0.262	-0.180	0.728	-20.0	-12.2	48.3
S5	-2.052	-0.406	0.510	0.8	2.3	-0.8
C6	0.088	1.249	0.367	-34.6	58.2	80.2
O7	-0.119	2.235	0.998	2.1	-8.0	-6.7
O8	0.691	1.281	-0.870	-39.1	26.0	89.2
H9	-0.086	-1.809	-0.757	4.8	10.3	-8.9
H10	1.402	-1.436	0.110	0.5	0.4	0.7
H11	0.021	-0.384	1.756	-2.8	4.4	0.6
H12	-2.408	0.647	1.257	-0.6	-1.2	0.3

Bond to hydrogen, length, relaxed length, force on H away from its neighbour:
C3–H9 1.088 1.088 -6.4
C3–H10 1.089 1.089 0.5
C4–H11 1.086 1.086 -1.0
S5–H12 1.339 1.339 -0.6

COCCC(=O)/C=C/Oc1ccccc1:

Energy above the relaxed shape: 136.1 kJ/mol

atom	x (Å)	y (Å)	z (Å)	Fx (kJ/mol/Å)	Fy (kJ/mol/Å)	Fz (kJ/mol/Å)
C1	0.431	-3.316	-1.347	0.1	1.5	0.4
O2	-0.002	-2.447	-0.326	1.0	-2.9	0.8
C3	-0.643	-3.151	0.716	2.7	3.5	-0.2
C4	-1.046	-2.160	1.792	-2.1	5.1	0.0
C5	0.161	-1.634	2.552	-19.8	-20.0	-14.4
O6	0.623	-2.306	3.459	-1.2	17.8	-14.0
C7	0.768	-0.348	2.205	267.8	-263.4	631.4
C8	0.605	0.392	1.234	-735.8	-30.1	-951.4
O9	1.130	1.449	0.754	279.1	287.2	25.7
C10	0.572	2.258	-0.213	-38.2	-23.4	6.1
C11	1.457	2.939	-1.039	8.4	-10.4	7.9
C12	0.957	3.799	-2.007	1.8	-0.1	-0.3
C13	-0.416	3.975	-2.152	-3.7	-2.7	1.0
C14	-1.289	3.292	-1.314	4.2	1.8	-0.4
C15	-0.801	2.433	-0.333	-0.4	-8.7	10.1
H16	0.910	-2.709	-2.110	-0.5	-0.7	1.4
H17	1.148	-4.047	-0.963	0.2	-0.3	-0.3
H18	-0.414	-3.852	-1.790	-0.2	-1.3	-0.8
H19	-1.531	-3.664	0.328	-0.4	-0.2	0.3
H20	0.030	-3.905	1.138	-0.7	-0.6	-0.4
H21	-1.662	-2.679	2.525	1.6	-0.8	1.3
H22	-1.638	-1.363	1.345	4.0	1.9	-1.1
H23	1.541	0.015	2.868	17.2	-42.6	64.3
H24	-0.272	-0.023	0.371	211.5	90.9	233.1
H25	2.518	2.783	-0.912	-0.1	1.2	-0.3
H26	1.644	4.329	-2.652	-1.4	-1.7	1.9
H27	-0.801	4.643	-2.908	0.2	0.4	0.0
H28	-2.356	3.434	-1.410	1.1	-0.4	0.5
H29	-1.478	1.929	0.342	3.5	-0.9	-2.2

Bond to hydrogen, length, relaxed length, force on H away from its neighbour:
C1–H16 1.086 1.086 -1.6
C1–H17 1.094 1.094 0.2
C1–H18 1.094 1.094 1.1
C3–H19 1.096 1.096 0.3
C3–H20 1.095 1.095 -0.2
C4–H21 1.089 1.089 0.4
C4–H22 1.089 1.089 -0.3
C7–H23 1.081 1.081 37.4
C8–H24 1.299 1.082 -326.8
C11–H25 1.080 1.080 -0.3
C12–H26 1.081 1.081 -2.9
C13–H27 1.080 1.080 0.2
C14–H28 1.081 1.081 -1.2
C15–H29 1.081 1.081 -3.1